Computed conformers (isolated molecules, atoms numbered as in the SMILES, hydrogens last, machine-learned potential, ±0.004 eV)

C[Si](C)(C)[C@@H]1CCN[C@@H]2CC[C@@]12N:

conformer: shape | ΔE (eV)
- 1: C1-Si2-C5-C6 -84°; C11-C12-N13-H34 -133°; Si2 on C5 equatorial; C10 on C9 equatorial; C11 on C12 equatorial; N13 on C12 axial | 0.000
- 2: C1-Si2-C5-C6 41°; C11-C12-N13-H34 -158°; Si2 on C5 equatorial; C10 on C9 equatorial; C11 on C12 equatorial; N13 on C12 axial | 0.054
- 3: C1-Si2-C5-C6 -62°; C11-C12-N13-H34 102°; Si2 on C5 equatorial; C10 on C9 equatorial; C11 on C12 equatorial; N13 on C12 axial | 0.069
- 4: C1-Si2-C5-C6 49°; C11-C12-N13-H34 -31°; Si2 on C5 equatorial; C10 on C9 equatorial; C11 on C12 equatorial; N13 on C12 axial | 0.099
- 5: C1-Si2-C5-C6 171°; C11-C12-N13-H34 -8° | 0.244

C[Si](C)(C)[C@@H]1CCN[C@@H]2CC[C@]12N:

- 1: C1-Si2-C5-C6 -170°; C11-C12-N13-H34 162° | 0.000
- 2: C1-Si2-C5-C6 177°; C11-C12-N13-H34 165° | 0.021
- 3: C1-Si2-C5-C6 59°; C11-C12-N13-H34 46° | 0.030
- 4: C1-Si2-C5-C6 60°; C11-C12-N13-H34 48° | 0.057
- 5: C1-Si2-C5-C6 -42°; C11-C12-N13-H34 173° | 0.146

C[Si](C)(C)[C@@H]1CCN[C@H]2CC[C@@]21N:

- 1: C1-Si2-C5-C6 -57°; C11-C12-N13-H34 -63° | 0.000
- 2: C1-Si2-C5-C6 61°; C11-C12-N13-H34 -91° | 0.020

C[Si](C)(C)[C@@H]1CCN[C@@H]2N[C@@H]21:

conformer: shape; ΔE (eV)
- 1: C1-Si2-C5-C6 46°; 0.000
- 2: C1-Si2-C5-C6 -178°; 0.064
- 3: C1-Si2-C5-C6 46°; 0.074
- 4: C1-Si2-C5-C6 -67°; 0.192